## Calculated bond lengths and angles of CO[C@](O)(CN)Cc1ccco1 (gas phase, atoms numbered as in the SMILES, hydrogens last)

bond	length (Å)
C1-O2	1.415
O2-C3	1.418
C3-O4	1.397
C3-C5	1.523
C5-N6	1.461
C3-C7	1.529
C7-C8	1.484
C8:C9	1.357
C9:C10	1.432
C10:C11	1.354
C11:O12	1.360
O12:C8	1.367

angle	value (degrees)
C1-O2-C3	115.4
O2-C3-O4	111.3
O2-C3-C5	103.9
O2-C3-C7	112.2
O4-C3-C5	109.8
O4-C3-C7	106.7
C5-C3-C7	113.0
C3-C5-N6	107.5
C3-C7-C8	113.7
C7-C8-C9	134.1
C7-C8-O12	116.1
C9-C8-O12	109.8
C8-C9-C10	106.6
C9-C10-C11	106.0